Molecules relaxed and distorted, calculated positions (Å). Atoms in the order of the SMILES, hydrogens last

c1coc([C@@H]2O[C@H]2C2CCC2)c1:

11.0 kcal/mol higher:
atom x y z
C1 -2.270 -1.102 3.570
C2 -1.100 -1.791 3.490
O3 -0.465 -1.492 2.297
C4 -1.234 -0.568 1.690
C5 -0.789 -0.106 0.372
O6 -0.395 -1.118 -0.613
C7 0.616 -0.301 -0.034
C8 1.248 0.713 -1.030
C9 2.075 0.114 -2.197
C10 1.498 1.241 -3.068
C11 0.361 1.378 -2.055
C12 -2.360 -0.345 2.373
H13 -3.011 -1.154 4.374
H14 -0.577 -2.515 4.150
H15 -1.332 0.688 -0.009
H16 1.299 -0.805 0.621
H17 1.822 1.441 -0.457
H18 1.657 -0.799 -2.449
H19 3.130 0.036 -2.047
H20 2.182 2.054 -3.144
H21 1.237 0.993 -4.120
H22 -0.550 0.780 -2.320
H23 -0.008 2.464 -1.816
H24 -3.148 0.350 2.107

Relaxed:
atom x y z
C1 -2.265 -1.116 3.608
C2 -1.095 -1.792 3.518
O3 -0.453 -1.490 2.358
C4 -1.241 -0.605 1.692
C5 -0.775 -0.124 0.390
O6 -0.405 -1.118 -0.582
C7 0.615 -0.264 -0.052
C8 1.242 0.695 -1.011
C9 2.071 0.104 -2.178
C10 1.511 1.229 -3.075
C11 0.358 1.403 -2.062
C12 -2.363 -0.338 2.410
H13 -2.970 -1.167 4.419
H14 -0.597 -2.494 4.160
H15 -1.361 0.692 -0.017
H16 1.291 -0.782 0.622
H17 1.835 1.423 -0.454
H18 1.668 -0.866 -2.468
H19 3.148 0.032 -2.052
H20 2.170 2.097 -3.077
H21 1.250 0.978 -4.099
H22 -0.489 0.770 -2.325
H23 0.014 2.410 -1.842
H24 -3.160 0.322 2.117

O=C(O)[C@@H]1C[C@@H]1/C=C\CCl:

Relaxed:
atom x y z
O1 -1.072 -2.066 -1.472
C2 -0.076 -1.481 -1.817
O3 0.185 -1.194 -3.108
C4 0.994 -0.988 -0.926
C5 1.106 -1.595 0.441
C6 0.605 -0.191 0.324
C7 -0.803 0.115 0.630
C8 -1.263 1.292 1.070
C9 -0.443 2.516 1.273
Cl10 -0.083 2.770 3.020
H11 -0.556 -1.546 -3.616
H12 1.892 -0.666 -1.429
H13 2.097 -1.755 0.835
H14 0.370 -2.351 0.672
H15 1.324 0.577 0.567
H16 -1.504 -0.699 0.501
H17 -2.313 1.378 1.318
H18 -0.974 3.408 0.952
H19 0.515 2.473 0.769

5.5 kcal/mol higher:
atom x y z
O1 -1.084 -2.051 -1.497
C2 -0.070 -1.490 -1.798
O3 0.196 -1.232 -3.087
C4 1.008 -0.957 -0.903
C5 1.121 -1.601 0.455
C6 0.585 -0.189 0.349
C7 -0.781 0.112 0.614
C8 -1.239 1.279 1.063
C9 -0.438 2.532 1.288
Cl10 -0.112 2.767 3.000
H11 -0.535 -1.574 -3.617
H12 1.875 -0.685 -1.417
H13 2.089 -1.765 0.820
H14 0.345 -2.380 0.676
H15 1.296 0.546 0.603
H16 -1.504 -0.652 0.530
H17 -2.293 1.385 1.290
H18 -1.002 3.403 0.989
H19 0.535 2.497 0.776

CSCC(=N)OCC(C)(C)C:

9.2 kcal/mol higher:
atom x y z
C1 1.895 -0.254 4.020
S2 1.981 -1.932 3.304
C3 1.720 -1.475 1.568
C4 0.263 -1.095 1.250
N5 -0.770 -1.268 1.902
O6 0.276 -0.471 0.032
C7 -1.012 -0.080 -0.419
C8 -0.869 0.627 -1.761
C9 -0.251 -0.355 -2.813
C10 -2.225 1.051 -2.219
C11 0.016 1.826 -1.588
H12 2.044 -0.358 5.046
H13 2.648 0.383 3.589
H14 0.888 0.201 3.831
H15 1.937 -2.389 1.011
H16 2.378 -0.758 1.265
H17 -0.485 -1.739 2.797
H18 -1.670 -0.935 -0.515
H19 -1.477 0.615 0.296
H20 -0.134 0.149 -3.751
H21 0.753 -0.640 -2.453
H22 -0.875 -1.210 -2.893
H23 -2.692 1.706 -1.530
H24 -2.196 1.571 -3.169
H25 -2.884 0.211 -2.369
H26 0.136 2.381 -2.537
H27 1.001 1.606 -1.234
H28 -0.387 2.566 -0.894

Relaxed:
atom x y z
C1 1.890 -0.259 3.993
S2 1.988 -1.920 3.300
C3 1.700 -1.517 1.576
C4 0.283 -1.093 1.253
N5 -0.766 -1.264 1.941
O6 0.265 -0.486 0.054
C7 -1.024 -0.067 -0.411
C8 -0.855 0.636 -1.747
C9 -0.233 -0.312 -2.768
C10 -2.249 1.052 -2.214
C11 0.021 1.875 -1.581
H12 2.048 -0.351 5.064
H13 2.667 0.374 3.570
H14 0.911 0.179 3.812
H15 1.935 -2.413 1.001
H16 2.387 -0.736 1.251
H17 -0.515 -1.741 2.804
H18 -1.667 -0.944 -0.502
H19 -1.468 0.597 0.332
H20 -0.158 0.175 -3.742
H21 0.765 -0.618 -2.460
H22 -0.843 -1.209 -2.887
H23 -2.723 1.717 -1.491
H24 -2.185 1.578 -3.167
H25 -2.894 0.182 -2.351
H26 0.124 2.396 -2.533
H27 1.016 1.603 -1.232
H28 -0.419 2.567 -0.861

C=C/C=C/C=N/OC(C)=O:

Relaxed:
atom x y z
C1 3.551 1.542 -2.537
C2 2.301 1.138 -2.275
C3 1.862 0.726 -0.959
C4 0.608 0.319 -0.684
C5 0.210 -0.083 0.644
N6 -0.997 -0.462 0.849
O7 -1.143 -0.802 2.208
C8 -2.405 -1.227 2.544
C9 -3.438 -1.271 1.459
O10 -2.584 -1.532 3.686
H11 4.299 1.577 -1.757
H12 3.848 1.843 -3.530
H13 1.565 1.110 -3.070
H14 2.596 0.754 -0.160
H15 -0.146 0.280 -1.460
H16 0.930 -0.064 1.457
H17 -4.362 -1.626 1.902
H18 -3.118 -1.932 0.657
H19 -3.574 -0.285 1.025

32.5 kcal/mol higher:
atom x y z
C1 3.589 1.563 -2.535
C2 2.264 1.208 -2.260
C3 1.858 0.745 -0.969
C4 0.685 0.246 -0.683
C5 0.212 -0.085 0.626
N6 -0.953 -0.467 0.877
O7 -1.237 -0.790 2.234
C8 -2.471 -1.170 2.499
C9 -3.422 -1.189 1.487
O10 -2.583 -1.551 3.652
H11 4.282 1.498 -1.720
H12 3.906 1.810 -3.559
H13 1.635 1.038 -3.108
H14 2.478 0.735 -0.239
H15 -0.110 0.328 -1.388
H16 0.911 -0.075 1.440
H17 -4.381 -1.666 1.893
H18 -3.077 -1.920 0.681
H19 -3.573 -0.271 1.038